# Calculated reaction energies (gas phase, 298.15 K, ±0.04 eV)

reaction: type | reaction enthalpy (eV) | Gibbs energy of reaction (eV) | log10 K
- CC1CCN(c2ccccc2)C(=O)C1 + CO → O=C1CC(CO)CCN1c1ccccc1 + C: reverse of the exchange of groups with methane | -0.239 | -0.156 | 2.6
- O=C1CC(CO)CCN1c1cccc(Cl)c1 + Cl → O=C1CC(CO)CCN1c1ccccc1 + ClCl: reverse of the chlorination of the aromatic ring | 1.280 | 1.250 | -21.1
- O=C1CC(Cl)(CO)CCN1c1ccccc1 + Cl → O=C1CC(CO)CCN1c1ccccc1 + ClCl: reverse of the chlorination of a saturated carbon | 1.461 | 1.401 | -23.7
- O=C1CC(CO)CCN1c1ccc([N+](=O)[O-])cc1 + O → O=C1CC(CO)CCN1c1ccccc1 + O[N+](=O)[O-]: reverse of the nitration of the aromatic ring with nitric acid | 1.344 | 1.269 | -21.5
- O=C1CC(CO)CCN1c1ccccc1[N+](=O)[O-] + O → O=C1CC(CO)CCN1c1ccccc1 + O[N+](=O)[O-]: reverse of the nitration of the aromatic ring with nitric acid | 1.238 | 1.142 | -19.3
- O=C1CC(C(O)Cl)CCN1c1ccccc1 + Cl → O=C1CC(CO)CCN1c1ccccc1 + ClCl: reverse of the chlorination of a saturated carbon | 1.479 | 1.434 | -24.2
- O=C1CC(CO)CCN1c1ccc(Cl)cc1 + Cl → O=C1CC(CO)CCN1c1ccccc1 + ClCl: reverse of the chlorination of the aromatic ring | 1.273 | 1.246 | -21.1
- O=CC1CCN(c2ccccc2)C(=O)C1 + [H][H] → O=C1CC(CO)CCN1c1ccccc1: reverse of the loss of hydrogen from the alcohol | -0.792 | -0.411 | 6.9
- O=C1NCCC(Cc2ccccc2)C1Cl + Cl → O=C1CC(Cc2ccccc2)CCN1 + ClCl: reverse of the chlorination of a saturated carbon | 1.184 | 1.141 | -19.3
- O=C1CC(Cc2cccc([N+](=O)[O-])c2)CCN1 + O → O=C1CC(Cc2ccccc2)CCN1 + O[N+](=O)[O-]: reverse of the nitration of the aromatic ring with nitric acid | 1.312 | 1.238 | -20.9
- O=C1CC(Cc2ccccc2[N+](=O)[O-])CCN1 + O → O=C1CC(Cc2ccccc2)CCN1 + O[N+](=O)[O-]: reverse of the nitration of the aromatic ring with nitric acid | 1.221 | 1.134 | -19.2
- O=C1CC(Cl)(Cc2ccccc2)CCN1 + Cl → O=C1CC(Cc2ccccc2)CCN1 + ClCl: reverse of the chlorination of a saturated carbon | 1.393 | 1.337 | -22.6
- CC1CCNC(=O)C1 + Cc1ccccc1 → O=C1CC(Cc2ccccc2)CCN1 + C: reverse of the exchange of groups with methane | -0.144 | -0.014 | 0.2
- O=C1CC(Cc2ccccc2Cl)CCN1 + Cl → O=C1CC(Cc2ccccc2)CCN1 + ClCl: reverse of the chlorination of the aromatic ring | 1.301 | 1.262 | -21.3
- O=C1CC(Cc2ccc(Cl)cc2)CCN1 + Cl → O=C1CC(Cc2ccccc2)CCN1 + ClCl: reverse of the chlorination of the aromatic ring | 1.271 | 1.239 | -20.9
- O=C1CC(Cc2cccc(Cl)c2)CCN1Cl + Cl → O=C1CC(Cc2ccccc2)CCN1Cl + ClCl: reverse of the chlorination of the aromatic ring | 1.275 | 1.240 | -21.0
- O=C1CC(Cc2ccccc2[N+](=O)[O-])CCN1Cl + O → O=C1CC(Cc2ccccc2)CCN1Cl + O[N+](=O)[O-]: reverse of the nitration of the aromatic ring with nitric acid | 1.214 | 1.125 | -19.0
- O=C1CC(Cc2ccccc2Cl)CCN1Cl + Cl → O=C1CC(Cc2ccccc2)CCN1Cl + ClCl: reverse of the chlorination of the aromatic ring | 1.293 | 1.250 | -21.1
- CC1CCN(Cl)C(=O)C1 + Cc1ccccc1 → O=C1CC(Cc2ccccc2)CCN1Cl + C: reverse of the exchange of groups with methane | -0.145 | -0.005 | 0.1
- O=C1CC(Cc2ccccc2)C(Cl)CN1Cl + Cl → O=C1CC(Cc2ccccc2)CCN1Cl + ClCl: reverse of the chlorination of a saturated carbon | 1.303 | 1.264 | -21.4
- O=C1CC(Cc2ccccc2)CC(Cl)N1Cl + Cl → O=C1CC(Cc2ccccc2)CCN1Cl + ClCl: reverse of the chlorination of a saturated carbon | 1.356 | 1.313 | -22.2
- O=C1CC(Cc2ccc([N+](=O)[O-])cc2)CCN1Cl + O → O=C1CC(Cc2ccccc2)CCN1Cl + O[N+](=O)[O-]: reverse of the nitration of the aromatic ring with nitric acid | 1.312 | 1.238 | -20.9
- O=C1CC(Cc2cccc([N+](=O)[O-])c2)CCN1F + O → O=C1CC(Cc2ccccc2)CCN1F + O[N+](=O)[O-]: reverse of the nitration of the aromatic ring with nitric acid | 1.308 | 1.217 | -20.6
- O=C1CC(Cc2ccccc2)C(Cl)CN1F + Cl → O=C1CC(Cc2ccccc2)CCN1F + ClCl: reverse of the chlorination of a saturated carbon | 1.272 | 1.231 | -20.8
- O=C1CC(Cc2ccc(Cl)cc2)CCN1F + Cl → O=C1CC(Cc2ccccc2)CCN1F + ClCl: reverse of the chlorination of the aromatic ring | 1.264 | 1.232 | -20.8
- O=C1CC(Cc2ccccc2Cl)CCN1F + Cl → O=C1CC(Cc2ccccc2)CCN1F + ClCl: reverse of the chlorination of the aromatic ring | 1.296 | 1.245 | -21.0
- O=C1CC(Cl)(Cc2ccccc2)CCN1F + Cl → O=C1CC(Cc2ccccc2)CCN1F + ClCl: reverse of the chlorination of a saturated carbon | 1.368 | 1.316 | -22.2
- O=C1CC(Cc2ccc([N+](=O)[O-])cc2)CCN1F + O → O=C1CC(Cc2ccccc2)CCN1F + O[N+](=O)[O-]: reverse of the nitration of the aromatic ring with nitric acid | 1.307 | 1.234 | -20.9
- CC1CCN(F)C(=O)C1 + Cc1ccccc1 → O=C1CC(Cc2ccccc2)CCN1F + C: reverse of the exchange of groups with methane | -0.143 | -0.008 | 0.1
- O=C1CC(C(Cl)c2ccccc2)CCN1O + Cl → O=C1CC(Cc2ccccc2)CCN1O + ClCl: reverse of the chlorination of a saturated carbon | 1.268 | 1.237 | -20.9
- O=C1CC(Cc2ccc(Cl)cc2)CCN1O + Cl → O=C1CC(Cc2ccccc2)CCN1O + ClCl: reverse of the chlorination of the aromatic ring | 1.267 | 1.234 | -20.9
- CC1CCN(O)C(=O)C1 + Cc1ccccc1 → O=C1CC(Cc2ccccc2)CCN1O + C: reverse of the exchange of groups with methane | -0.143 | -0.009 | 0.2
- O=C1CC(Cc2ccc([N+](=O)[O-])cc2)CCN1O + O → O=C1CC(Cc2ccccc2)CCN1O + O[N+](=O)[O-]: reverse of the nitration of the aromatic ring with nitric acid | 1.314 | 1.240 | -21.0
- O=C1CC(Cc2ccccc2)C(Cl)CN1O + Cl → O=C1CC(Cc2ccccc2)CCN1O + ClCl: reverse of the chlorination of a saturated carbon | 1.304 | 1.265 | -21.4
- O=C1CC(Cc2cccc([N+](=O)[O-])c2)CCN1O + O → O=C1CC(Cc2ccccc2)CCN1O + O[N+](=O)[O-]: reverse of the nitration of the aromatic ring with nitric acid | 1.312 | 1.235 | -20.9
- O=C1CC(Cc2cccc(Cl)c2)CCN1O + Cl → O=C1CC(Cc2ccccc2)CCN1O + ClCl: reverse of the chlorination of the aromatic ring | 1.276 | 1.241 | -21.0
- O=C1CC(Cl)(Cc2ccccc2)CCN1S + Cl → O=C1CC(Cc2ccccc2)CCN1S + ClCl: reverse of the chlorination of a saturated carbon | 1.382 | 1.332 | -22.5
- O=C1CC(Cc2cccc([N+](=O)[O-])c2)CCN1S + O → O=C1CC(Cc2ccccc2)CCN1S + O[N+](=O)[O-]: reverse of the nitration of the aromatic ring with nitric acid | 1.314 | 1.235 | -20.9
- O=C1CC(Cc2cccc(Cl)c2)CCN1S + Cl → O=C1CC(Cc2ccccc2)CCN1S + ClCl: reverse of the chlorination of the aromatic ring | 1.277 | 1.240 | -21.0
- O=C1CC(Cc2ccccc2[N+](=O)[O-])CCN1S + O → O=C1CC(Cc2ccccc2)CCN1S + O[N+](=O)[O-]: reverse of the nitration of the aromatic ring with nitric acid | 1.209 | 1.123 | -19.0
- CC1CCN(S)C(=O)C1 + Cc1ccccc1 → O=C1CC(Cc2ccccc2)CCN1S + C: reverse of the exchange of groups with methane | -0.146 | -0.005 | 0.1
- O=C1CC(C(Cl)c2ccccc2)CCN1S + Cl → O=C1CC(Cc2ccccc2)CCN1S + ClCl: reverse of the chlorination of a saturated carbon | 1.272 | 1.240 | -21.0
- O=C1CC(Cc2ccc(Cl)cc2)CCN1S + Cl → O=C1CC(Cc2ccccc2)CCN1S + ClCl: reverse of the chlorination of the aromatic ring | 1.267 | 1.235 | -20.9
- O=C1CC(O)CCN1 + Cl → O=C1CC(Cl)CCN1 + O: reverse of the exchange of chlorine for hydroxyl | -0.194 | -0.214 | 3.6
- O=C1CC=CCN1 + Cl → O=C1CC(Cl)CCN1: reverse of the loss of hydrogen chloride | -0.627 | -0.126 | 2.1
- O=C1CC(Cl)CC(Cl)N1 + Cl → O=C1CC(Cl)CCN1 + ClCl: reverse of the chlorination of a saturated carbon | 1.390 | 1.368 | -23.1
- O=C1CC(Cl)C(Cl)CN1 + Cl → O=C1CC(Cl)CCN1 + ClCl: reverse of the chlorination of a saturated carbon | 1.207 | 1.179 | -19.9
- O=C1C=CCCN1 + Cl → O=C1CC(Cl)CCN1: reverse of the loss of hydrogen chloride | -0.585 | -0.118 | 2.0
- O=C1CC(Cl)CCN1C(O)Cl + Cl → O=C1CC(Cl)CCN1CO + ClCl: reverse of the chlorination of a saturated carbon | 1.399 | 1.351 | -22.8
- O=C1CC=CCN1CO + Cl → O=C1CC(Cl)CCN1CO: reverse of the loss of hydrogen chloride | -0.620 | -0.125 | 2.1
- O=C1CC(O)CCN1CO + Cl → O=C1CC(Cl)CCN1CO + O: reverse of the exchange of chlorine for hydroxyl | -0.193 | -0.211 | 3.6
- O=C1C=CCCN1CO + Cl → O=C1CC(Cl)CCN1CO: reverse of the loss of hydrogen chloride | -0.568 | -0.098 | 1.7
- O=CN1CCC(Cl)CC1=O + [H][H] → O=C1CC(Cl)CCN1CO: reverse of the loss of hydrogen from the alcohol | -0.441 | -0.061 | 1.0
- O=C1C(Cl)C(Cl)CCN1CO + Cl → O=C1CC(Cl)CCN1CO + ClCl: reverse of the chlorination of a saturated carbon | 1.042 | 1.020 | -17.2